Torsional profiles, computed (isolated molecules, the rest relaxed at each angle, atoms numbered as in the SMILES, hydrogens last, from a machine-learned potential, ±0.4 kJ/mol):

**CCCF**

C1-C2-C3-F4 angle (degrees),energy (kJ/mol)
0,19.6
30,9.8
60,0.0
90,6.7
120,14.7
150,7.2
180,0.8
210,7.2
240,14.7
270,6.7
300,0.0
330,9.8

**O=c1ccoc(-c2ccc(F)cc2)c1**

O5-C6-C7-C8 angle (degrees),energy (kJ/mol)
0,0.5
30,0.2
60,7.4
90,13.9
120,7.5
150,0.2
180,0.6
210,0.2
240,7.5
270,13.9
300,7.4
330,0.2